Conformers, calculated (isolated molecules, atoms numbered as in the SMILES, hydrogens last, ±0.4 kJ/mol)

FC(F)(F)Oc1cnncn1

| conformer | shape | ΔE (kJ/mol) |
| --- | --- | --- |
| 1 | F1-C2-O5-C6 61°; C2-O5-C6-C7 180° | 0.0 |
| 2 | F1-C2-O5-C6 179°; C2-O5-C6-C7 1° | 7.5 |

FC(F)(F)Oc1cnnn1Cc1cnn[nH]1

| conformer | shape | ΔE (kJ/mol) |
| --- | --- | --- |
| 1 | F1-C2-O5-C6 -63°; C2-O5-C6-C7 82°; N9-N10-C11-C12 -63°; N10-C11-C12-C13 -133° | 0.0 |
| 2 | F1-C2-O5-C6 -177°; C2-O5-C6-C7 -78°; N9-N10-C11-C12 -60°; N10-C11-C12-C13 -135° | 0.6 |
| 3 | F1-C2-O5-C6 -62°; C2-O5-C6-C7 26°; N9-N10-C11-C12 -67°; N10-C11-C12-C13 -131° | 1.8 |
| 4 | F1-C2-O5-C6 -62°; C2-O5-C6-C7 19°; N9-N10-C11-C12 -66°; N10-C11-C12-C13 -133° | 1.9 |
| 5 | F1-C2-O5-C6 -60°; C2-O5-C6-C7 -1°; N9-N10-C11-C12 -69°; N10-C11-C12-C13 -131° | 1.9 |

FC(F)(F)Oc1cnns1

| conformer | shape | ΔE (kJ/mol) |
| --- | --- | --- |
| 1 | F1-C2-O5-C6 180°; C2-O5-C6-C7 0° | 0.0 |
| 2 | F1-C2-O5-C6 -60°; C2-O5-C6-C7 -180° | 1.1 |

FC(F)(F)Oc1cnsn1

| conformer | shape | ΔE (kJ/mol) |
| --- | --- | --- |
| 1 | F1-C2-O5-C6 -61°; C2-O5-C6-C7 179° | 0.0 |
| 2 | F1-C2-O5-C6 -60°; C2-O5-C6-C7 -2° | 4.5 |